## Heats of reaction (computed, isolated molecules, 298.15 K, machine-learned potential, ±0.5 kcal/mol)

| reaction | type | reaction enthalpy (kcal/mol) |
| --- | --- | --- |
| NCCCCN + chlorine (ClCl) -> NCCCC(N)Cl + hydrogen chloride (Cl) | chlorination of a saturated carbon | -37.4 |
| NCCCCN + methane (C) -> CCCCN + methylamine (CN) | exchange of groups with methane | 4.2 |
| NCCCF + methane (C) -> CCCF + methylamine (CN) | exchange of groups with methane | 4.7 |
| NCCCF + methane (C) -> CCCN + fluoromethane (CF) | exchange of groups with methane | 6.5 |
| NCCCN + methane (C) -> CCCN + methylamine (CN) | exchange of groups with methane | 5.0 |
| NCCCN + methane (C) -> 2 ethylamine (CCN) | exchange of groups with methane | 3.1 |
| NCCCO + chlorine (ClCl) -> NC(Cl)CCO + hydrogen chloride (Cl) | chlorination of a saturated carbon | -35.5 |
| NCCCO + chlorine (ClCl) -> NCC(Cl)CO + hydrogen chloride (Cl) | chlorination of a saturated carbon | -30.8 |
| NCCC[N+](=O)[O-] + chlorine (ClCl) -> NCC(Cl)C[N+](=O)[O-] + hydrogen chloride (Cl) | chlorination of a saturated carbon | -29.1 |
| NCCC[N+](=O)[O-] + 3 hydrogen ([H][H]) -> NCCCN + 2 water (O) | reduction of the nitro group with hydrogen | -101.4 |
| NCCCc1cccs1 + chlorine (ClCl) -> NCCC(Cl)c1cccs1 + hydrogen chloride (Cl) | chlorination of a saturated carbon | -30.0 |
| NCCCc1cccs1 + chlorine (ClCl) -> NCCCc1ccc(Cl)s1 + hydrogen chloride (Cl) | chlorination of the aromatic ring | -25.7 |
| NCCCl + chlorine (ClCl) -> NC(Cl)CCl + hydrogen chloride (Cl) | chlorination of a saturated carbon | -33.8 |
| NCCCl -> C=CN + hydrogen chloride (Cl) | loss of hydrogen chloride | 10.1 |
| ethanolamine (NCCO) -> C=CN + water (O) | loss of water | 5.3 |
| ethanolamine (NCCO) + chlorine (ClCl) -> NCC(O)Cl + hydrogen chloride (Cl) | chlorination of a saturated carbon | -36.0 |
| NCCS + methane (C) -> ethylamine (CCN) + methanethiol (CS) | exchange of groups with methane | 4.5 |
| NCCS + chlorine (ClCl) -> NC(Cl)CS + hydrogen chloride (Cl) | chlorination of a saturated carbon | -35.1 |
| NCC[SiH3] + chlorine (ClCl) -> NC(Cl)C[SiH3] + hydrogen chloride (Cl) | chlorination of a saturated carbon | -36.6 |
| NCC[SiH3] + chlorine (ClCl) -> NCC([SiH3])Cl + hydrogen chloride (Cl) | chlorination of a saturated carbon | -28.7 |
| O=C(O)CCC1CCC1 + methane (C) -> methylcyclobutane (CC1CCC1) + propionic acid (CCC(=O)O) | exchange of groups with methane | 2.9 |
| O=C(O)CCC1CCC1 + chlorine (ClCl) -> O=C(O)C(Cl)CC1CCC1 + hydrogen chloride (Cl) | chlorination of a saturated carbon | -26.0 |
| O=C(O)CCC1CO1 -> ethyloxirane (CCC1CO1) + carbon dioxide (O=C=O) | loss of carbon dioxide | -6.1 |
| O=C(O)CCC1CO1 + methane (C) -> methyloxirane (CC1CO1) + propionic acid (CCC(=O)O) | exchange of groups with methane | 2.9 |